Proton affinities (calculated, isolated molecules, 298.15 K, ±0.4 kcal/mol)

OCC1CN1:

ion formed: atom, proton affinity (kcal/mol)
OCC1C[NH2+]1: N, 222.7

CC(C)(C)N1CC1:

CC(C)(C)[NH+]1CC1: N, 230.2

FC(F)C1CCCNC1:

FC(F)C1CCC[NH2+]C1: N, 225.7

CN1CCCCC1Cl:

C[NH+]1CCCCC1Cl: N, 219.5